## Calculated length of the C-C bond by substituent (isolated molecules)

| substituent | molecule | length of the C-C bond (Å) |
| --- | --- | --- |
| H | O=CC(=O)S | 1.533 |
| nitro | O=C(S)C(=O)[N+](=O)[O-] | 1.537 |
| fluoromethyl | O=C(S)C(=O)CF | 1.542 |
| silyl | O=C([SiH3])C(=O)S | 1.545 |
| vinyl | C=CC(=O)C(=O)S | 1.548 |
| mercapto | O=C(S)C(=O)S | 1.560 |
| tert-butyl | CC(C)(C)C(=O)C(=O)S | 1.560 |